# Computed conformers (gas phase, atoms numbered as in the SMILES, hydrogens last, ±0.4 kJ/mol)

## C/C(F)=C(/Cl)[C@H]1CCN[C@H]2SCN(C)C[C@]21CO[C@H]1COCO1

conformer: shape, ΔE (kJ/mol)
1: C2-C4-C6-C7 129°; C15-C16-C17-O18 -61°; C16-C17-O18-C19 148°; C17-O18-C19-C20 178°; C4 on C6 equatorial; S11 on C10 equatorial; C15 on C16 axial; C17 on C16 equatorial; N9 on C10 axial; C14 on N13 equatorial; C17 on C16 axial; C6 on C16 equatorial, 0.0
2: C2-C4-C6-C7 -41°; C15-C16-C17-O18 -176°; C16-C17-O18-C19 -174°; C17-O18-C19-C20 180°, 4.9
3: C2-C4-C6-C7 -49°; C15-C16-C17-O18 -67°; C16-C17-O18-C19 153°; C17-O18-C19-C20 178°; C4 on C6 equatorial; S11 on C10 equatorial; C15 on C16 axial; C17 on C16 equatorial; N9 on C10 axial; C14 on N13 equatorial; C17 on C16 axial; C6 on C16 equatorial, 11.4
4: C2-C4-C6-C7 136°; C15-C16-C17-O18 -175°; C16-C17-O18-C19 175°; C17-O18-C19-C20 -69°, 13.2
5: C2-C4-C6-C7 129°; C15-C16-C17-O18 -65°; C16-C17-O18-C19 177°; C17-O18-C19-C20 178°, 13.4

## C/C(F)=C(/Cl)[C@H]1CCN[C@H]2SCN(C)C[C@@]21CO[C@H]1COCO1

1: C2-C4-C6-C7 -45°; C15-C16-C17-O18 -48°; C16-C17-O18-C19 172°; C17-O18-C19-C20 -177°; C4 on C6 equatorial; S11 on C10 equatorial; C15 on C16 equatorial; C17 on C16 axial; N9 on C10 equatorial; C14 on N13 equatorial; C17 on C16 axial; C6 on C16 equatorial, 0.0
2: C2-C4-C6-C7 -48°; C15-C16-C17-O18 175°; C16-C17-O18-C19 -167°; C17-O18-C19-C20 86°; C4 on C6 equatorial; S11 on C10 equatorial; C15 on C16 equatorial; C17 on C16 axial; N9 on C10 equatorial; C14 on N13 equatorial; C17 on C16 axial; C6 on C16 equatorial; hydrogen bond N9-H···O18 2.19 Å, 1.8
3: C2-C4-C6-C7 135°; C15-C16-C17-O18 -42°; C16-C17-O18-C19 169°; C17-O18-C19-C20 -58°; C4 on C6 equatorial; S11 on C10 equatorial; C15 on C16 equatorial; C17 on C16 axial; N9 on C10 equatorial; C14 on N13 equatorial; C17 on C16 axial; C6 on C16 equatorial, 2.2
4: C2-C4-C6-C7 136°; C15-C16-C17-O18 -40°; C16-C17-O18-C19 134°; C17-O18-C19-C20 81°; C4 on C6 equatorial; S11 on C10 equatorial; C15 on C16 equatorial; C17 on C16 axial; N9 on C10 equatorial; C14 on N13 equatorial; C17 on C16 axial; C6 on C16 equatorial, 5.1

## C/C(F)=C(/Cl)[C@H]1CCN[C@@H]2SCN(C)C[C@@]21CO[C@H]1COCO1

1: C2-C4-C6-C7 119°; C15-C16-C17-O18 -50°; C16-C17-O18-C19 -178°; C17-O18-C19-C20 -175°, 0.0
2: C2-C4-C6-C7 123°; C15-C16-C17-O18 -61°; C16-C17-O18-C19 108°; C17-O18-C19-C20 138°, 1.0
3: C2-C4-C6-C7 117°; C15-C16-C17-O18 -49°; C16-C17-O18-C19 173°; C17-O18-C19-C20 87°, 4.9
4: C2-C4-C6-C7 118°; C15-C16-C17-O18 -61°; C16-C17-O18-C19 -179°; C17-O18-C19-C20 178°, 11.8
5: C2-C4-C6-C7 -58°; C15-C16-C17-O18 -52°; C16-C17-O18-C19 -166°; C17-O18-C19-C20 -175°, 12.9

## C/C(F)=C(\Cl)[C@H]1CCN[C@H]2SCN(C)C[C@]21CO[C@H]1COCO1

1: C2-C4-C6-C7 128°; C15-C16-C17-O18 46°; C16-C17-O18-C19 -162°; C17-O18-C19-C20 -170°, 0.0
2: C2-C4-C6-C7 -48°; C15-C16-C17-O18 46°; C16-C17-O18-C19 -162°; C17-O18-C19-C20 177°, 5.4
3: C2-C4-C6-C7 131°; C15-C16-C17-O18 50°; C16-C17-O18-C19 -157°; C17-O18-C19-C20 -173°, 7.2
4: C2-C4-C6-C7 -36°; C15-C16-C17-O18 -178°; C16-C17-O18-C19 -169°; C17-O18-C19-C20 177°, 10.7

## CO/C(CC(F)F)=N/CCCO

1: C1-O2-C3-C4 180°; O2-C3-C4-C5 47°; C3-C4-C5-F6 62°; C3-N8-C9-C10 109°; N8-C9-C10-C11 -64°, 0.0
2: C1-O2-C3-C4 -178°; O2-C3-C4-C5 79°; C3-C4-C5-F6 64°; C3-N8-C9-C10 -149°; N8-C9-C10-C11 -59°; hydrogen bond O12-H···N8 1.97 Å, 0.3
3: C1-O2-C3-C4 176°; O2-C3-C4-C5 -100°; C3-C4-C5-F6 64°; C3-N8-C9-C10 -124°; N8-C9-C10-C11 -61°; hydrogen bond O12-H···N8 1.98 Å, 5.4
4: C1-O2-C3-C4 -179°; O2-C3-C4-C5 95°; C3-C4-C5-F6 -55°; C3-N8-C9-C10 -141°; N8-C9-C10-C11 -59°; hydrogen bond O12-H···N8 1.97 Å, 5.6
5: C1-O2-C3-C4 180°; O2-C3-C4-C5 -55°; C3-C4-C5-F6 180°; C3-N8-C9-C10 -88°; N8-C9-C10-C11 -178°, 10.2

## CO/C(CC(F)F)=N\CCCO

1: C1-O2-C3-C4 5°; O2-C3-C4-C5 166°; C3-C4-C5-F6 170°; C3-N8-C9-C10 -100°; N8-C9-C10-C11 64°, 0.0
2: C1-O2-C3-C4 -4°; O2-C3-C4-C5 103°; C3-C4-C5-F6 179°; C3-N8-C9-C10 95°; N8-C9-C10-C11 63°; hydrogen bond O12-H···N8 2.01 Å, 0.8
3: C1-O2-C3-C4 -8°; O2-C3-C4-C5 -96°; C3-C4-C5-F6 65°; C3-N8-C9-C10 -175°; N8-C9-C10-C11 64°, 8.0
4: C1-O2-C3-C4 2°; O2-C3-C4-C5 -104°; C3-C4-C5-F6 64°; C3-N8-C9-C10 174°; N8-C9-C10-C11 64°, 8.2
5: C1-O2-C3-C4 -2°; O2-C3-C4-C5 -99°; C3-C4-C5-F6 65°; C3-N8-C9-C10 177°; N8-C9-C10-C11 -65°, 9.0